Computed bond lengths and angles of NS(=O)(=O)C[C@@H]1CC[C@H]2CCCCNC[C@H]2C1 (isolated molecules, atoms numbered as in the SMILES, hydrogens last)

| bond | length (Å) |
| --- | --- |
| N1-S2 | 1.650 |
| S2=O3 | 1.429 |
| S2=O4 | 1.430 |
| S2-C5 | 1.771 |
| C5-C6 | 1.526 |
| C6-C7 | 1.528 |
| C7-C8 | 1.523 |
| C8-C9 | 1.528 |
| C9-C10 | 1.532 |
| C10-C11 | 1.533 |
| C11-C12 | 1.540 |
| C12-C13 | 1.529 |
| C13-N14 | 1.460 |
| N14-C15 | 1.460 |
| C15-C16 | 1.541 |
| C16-C17 | 1.530 |
| C17-C6 | 1.527 |
| C16-C9 | 1.533 |
| N1-H18 | 1.010 |
| N1-H19 | 1.010 |
| C5-H20 | 1.090 |
| C5-H21 | 1.092 |
| C6-H22 | 1.095 |
| C7-H23 | 1.092 |
| C7-H24 | 1.095 |
| C8-H25 | 1.095 |
| C8-H26 | 1.092 |
| C9-H27 | 1.098 |
| C10-H28 | 1.094 |
| C10-H29 | 1.093 |
| C11-H30 | 1.095 |
| C11-H31 | 1.091 |
| C12-H32 | 1.093 |
| C12-H33 | 1.091 |
| C13-H34 | 1.090 |
| C13-H35 | 1.099 |
| N14-H36 | 1.011 |
| C15-H37 | 1.091 |
| C15-H38 | 1.091 |
| C16-H39 | 1.091 |
| C17-H40 | 1.091 |
| C17-H41 | 1.096 |

| angle | value (degrees) |
| --- | --- |
| N1-S2-O3 | 108.0 |
| N1-S2-O4 | 106.8 |
| N1-S2-C5 | 102.6 |
| O3-S2-O4 | 121.3 |
| O3-S2-C5 | 107.2 |
| O4-S2-C5 | 109.3 |
| S2-C5-C6 | 115.0 |
| C5-C6-C7 | 110.1 |
| C5-C6-C17 | 112.0 |
| C7-C6-C17 | 109.5 |
| C6-C7-C8 | 110.7 |
| C7-C8-C9 | 112.5 |
| C8-C9-C10 | 109.7 |
| C8-C9-C16 | 111.0 |